**Reaction energies, computed (gas phase, 298.15 K, ±3 kJ/mol)**

reaction: type | ΔH (kJ/mol) | ΔG (kJ/mol)
- CS(=O)(=O)c1cc(N)no1 + chlorine (ClCl) -> CS(=O)(=O)c1onc(N)c1Cl + hydrogen chloride (Cl): chlorination of the aromatic ring | -98.0 | -95.2
- CS(=O)(=O)c1cc(N)no1 + nitric acid (O[N+](=O)[O-]) -> CS(=O)(=O)c1onc(N)c1[N+](=O)[O-] + water (O): nitration of the aromatic ring with nitric acid | -90.0 | -81.3
- CS(=O)(=O)c1cc(N)no1 + chlorine (ClCl) -> Nc1cc(S(=O)(=O)CCl)on1 + hydrogen chloride (Cl): chlorination of a saturated carbon | -93.0 | -90.5
- CS(=O)(=O)c1cc(S)no1 + chlorine (ClCl) -> O=S(=O)(CCl)c1cc(S)no1 + hydrogen chloride (Cl): chlorination of a saturated carbon | -97.5 | -92.6
- CS(=O)(=O)c1cc(S)no1 + nitric acid (O[N+](=O)[O-]) -> CS(=O)(=O)c1onc(S)c1[N+](=O)[O-] + water (O): nitration of the aromatic ring with nitric acid | -80.6 | -70.0
- CS(=O)(=O)c1cc(S)no1 + chlorine (ClCl) -> CS(=O)(=O)c1onc(S)c1Cl + hydrogen chloride (Cl): chlorination of the aromatic ring | -98.6 | -93.7